A distorted molecule, calculated forces (eV/Å, ±0.009) and positions (Å). Atoms in the order of the SMILES, hydrogens last

C=C[SiH2]OCc1ccncc1

Energy above the relaxed shape: 3.306 eV

atom Fx Fy Fz x y z
C1 5.631 -2.413 -8.851 1.258 1.155 3.897
C2 3.593 6.723 -0.023 1.193 -0.084 3.213
Si3 -2.199 2.500 -1.593 2.017 -0.550 1.644
O4 2.702 0.198 2.485 0.845 -0.694 0.359
C5 0.484 -1.571 -4.799 0.142 0.453 -0.013
C6 -0.545 9.384 5.057 -0.675 -0.117 -1.350
C7 -0.364 -7.654 -2.203 -0.490 -1.236 -1.909
C8 2.220 3.187 0.748 -1.427 -1.703 -2.904
N9 -0.415 -1.520 -0.925 -2.230 -0.829 -3.464
C10 -2.062 3.113 0.824 -2.274 0.383 -2.975
C11 0.806 -4.342 -2.351 -1.619 0.856 -1.828
H12 -1.010 -1.216 0.772 1.990 1.921 3.423
H13 -3.219 1.459 5.338 0.901 1.544 4.695
H14 -5.254 -4.739 2.821 0.469 -0.524 3.633
H15 0.960 -1.778 -0.060 2.633 -1.776 1.788
H16 -0.036 -0.545 -0.026 2.890 0.633 1.334
H17 -1.144 0.923 1.225 -0.585 0.670 0.699
H18 -0.914 -1.596 1.015 0.772 1.365 -0.385
H19 0.221 0.477 -0.226 0.146 -2.001 -1.461
H20 -0.094 -2.124 -0.534 -1.210 -2.542 -3.466
H21 0.876 -0.277 0.543 -3.039 1.016 -3.494
H22 -0.238 1.811 0.762 -1.771 1.783 -1.409